**Calculated interaction energies (isolated molecules, molecules kept rigid in the shapes that they have in contact, zero with the same shapes far apart, ±0.1 kcal/mol)**

**NC(=O)C=C=O and fluoroform (FC(F)F), O···C**

| distance (Å) | energy (kcal/mol) |
| --- | --- |
| 2.72 | -2.6 |
| 2.92 | -5.9 |
| 3.12 | -6.6 |
| 3.32 | -6.2 |
| 3.52 | -5.4 |
| 3.82 | -4.2 |
| 4.12 | -3.2 |
| 4.62 | -2.0 |
| 5.12 | -1.3 |
| 6.12 | -0.6 |
| 7.12 | -0.4 |
| 9.12 | -0.2 |

**fluoromethane (CF) and hydroxylamine (NO), C···O**

| distance (Å) | energy (kcal/mol) |
| --- | --- |
| 2.79 | -0.7 |
| 2.99 | -3.1 |
| 3.19 | -3.6 |
| 3.39 | -3.4 |
| 3.59 | -2.9 |
| 3.89 | -2.1 |
| 4.19 | -1.5 |
| 4.69 | -0.9 |
| 5.19 | -0.6 |
| 6.19 | -0.2 |
| 7.19 | -0.1 |
| 9.19 | 0.0 |

**O=C(Cl)CBr and fluorobenzene (Fc1ccccc1), Cl···C**

| distance (Å) | energy (kcal/mol) |
| --- | --- |
| 3.24 | -2.6 |
| 3.44 | -4.7 |
| 3.64 | -5.2 |
| 3.84 | -4.9 |
| 4.04 | -4.3 |
| 4.34 | -3.4 |
| 4.64 | -2.6 |
| 5.14 | -1.6 |
| 5.64 | -1.0 |
| 6.64 | -0.5 |
| 7.64 | -0.2 |
| 9.64 | -0.1 |

**O/C=C/CBr and ethylene (C=C), H···C**

| distance (Å) | energy (kcal/mol) |
| --- | --- |
| 2.00 | -2.2 |
| 2.20 | -3.8 |
| 2.40 | -4.1 |
| 2.60 | -3.9 |
| 2.80 | -3.5 |
| 3.10 | -2.7 |
| 3.40 | -2.0 |
| 3.90 | -1.2 |
| 4.40 | -0.8 |
| 5.40 | -0.3 |
| 6.40 | -0.2 |
| 8.40 | 0.0 |

**phenol (Oc1ccccc1) and fluorobenzene (Fc1ccccc1), H···F**

| distance (Å) | energy (kcal/mol) |
| --- | --- |
| 1.64 | -2.0 |
| 1.84 | -4.5 |
| 2.04 | -5.1 |
| 2.24 | -4.8 |
| 2.44 | -4.2 |
| 2.74 | -3.3 |
| 3.04 | -2.5 |
| 3.54 | -1.6 |
| 4.04 | -1.0 |
| 5.04 | -0.5 |
| 6.04 | -0.2 |
| 8.04 | -0.1 |

**CB[Si](C)(C)C and pyrrole (c1cc[nH]c1), B···C**

| distance (Å) | energy (kcal/mol) |
| --- | --- |
| 1.97 | -4.5 |
| 2.17 | -10.9 |
| 2.37 | -12.3 |
| 2.57 | -11.6 |
| 2.77 | -10.1 |
| 3.07 | -7.7 |
| 3.37 | -5.7 |
| 3.87 | -3.3 |
| 4.37 | -2.0 |
| 5.37 | -0.7 |
| 6.37 | -0.3 |
| 8.37 | -0.1 |